Bond dissociation enthalpies, calculated (gas phase, 298.15 K, some bonds left out, machine-learned potential, ±0.5 kcal/mol)

**C=CC1CCCO1**

bond  radicals formed                      bond dissociation enthalpy (kcal/mol)
C-H   [CH]=CC1CCCO1 + [H] (hydrogen atom)  111.6
C-H   C=[C]C1CCCO1 + [H] (hydrogen atom)   108.6
C-H   C=CC1[CH]CCO1 + [H] (hydrogen atom)  98.4
C-H   C=CC1C[CH]CO1 + [H] (hydrogen atom)  98.1
C-C   [CH]=C (vinyl radical) + [CH]1CCCO1  95.8
C-H   C=CC1CC[CH]O1 + [H] (hydrogen atom)  93.6
C-H   C=C[C]1CCCO1 + [H] (hydrogen atom)   78.1

**CCCC(=O)CCC**

bond  radicals formed                          bond dissociation enthalpy (kcal/mol)
C-H   [CH2]CCC(=O)CCC + [H] (hydrogen atom)    101.5
C-H   C[CH]CC(=O)CCC + [H] (hydrogen atom)     98.5
C-H   CC[CH]C(=O)CCC + [H] (hydrogen atom)     92.1
C-C   [CH3] (methyl radical) + [CH2]CC(=O)CCC  89.5
C-C   [CH2]CC + CCC[C]=O                       83.8
C-C   [CH2]C (ethyl radical) + [CH2]C(=O)CCC   83.6

**FC(F)c1cccnn1**

bond  radicals formed                        bond dissociation enthalpy (kcal/mol)
C-H   FC(F)c1[c]ccnn1 + [H] (hydrogen atom)  112.9
C-H   FC(F)c1c[c]cnn1 + [H] (hydrogen atom)  112.2
C-H   FC(F)c1cc[c]nn1 + [H] (hydrogen atom)  109.4
C-F   [F] (fluorine atom) + F[CH]c1cccnn1    108.3
C-C   F[CH]F + [c]1cccnn1                    102.5
C-H   F[C](F)c1cccnn1 + [H] (hydrogen atom)  96.6

**C=CCCC(O)C#N**

bond  radicals formed                          bond dissociation enthalpy (kcal/mol)
C-C   C=CCC[CH]O + [C]#N                       114.2
C-H   [CH]=CCCC(O)C#N + [H] (hydrogen atom)    112.0
C-H   C=[C]CCC(O)C#N + [H] (hydrogen atom)     108.0
O-H   C=CCCC([O])C#N + [H] (hydrogen atom)     107.9
C-H   C=CC[CH]C(O)C#N + [H] (hydrogen atom)    101.8
C-C   [CH]=C (vinyl radical) + [CH2]CC(O)C#N   101.2
C-H   C=CCC[C](O)C#N + [H] (hydrogen atom)     87.0
C-H   C=C[CH]CC(O)C#N + [H] (hydrogen atom)    86.7
C-O   C=CCC[CH]C#N + [OH] (hydroxyl radical)   85.8
C-C   [CH2]CC=C + N#C[CH]O                     79.9
C-C   [CH2]C=C (allyl radical) + [CH2]C(O)C#N  78.0

**COCCC(C)C#N**

bond  radicals formed                         bond dissociation enthalpy (kcal/mol)
C-C   C[CH]CCOC + [C]#N                       120.9
C-H   [CH2]C(C#N)CCOC + [H] (hydrogen atom)   103.0
C-H   COC[CH]C(C)C#N + [H] (hydrogen atom)    101.9
C-H   [CH2]OCCC(C)C#N + [H] (hydrogen atom)   96.8
C-H   CO[CH]CC(C)C#N + [H] (hydrogen atom)    95.3
C-H   COCC[C](C)C#N + [H] (hydrogen atom)     91.0
C-C   [CH2]OC + [CH2]C(C)C#N                  89.3
C-O   C[O] (methoxy radical) + [CH2]CC(C)C#N  87.0
C-O   [CH3] (methyl radical) + CC(C#N)CC[O]   84.7
C-C   [CH2]COC + C[CH]C#N                     83.3
C-C   COCC[CH]C#N + [CH3] (methyl radical)    83.0

**OC1OC1Cl**

bond  radicals formed                       bond dissociation enthalpy (kcal/mol)
C-O   [OH] (hydroxyl radical) + ClC1[CH]O1  107.1
C-H   O[C]1OC1Cl + [H] (hydrogen atom)      105.6
C-H   OC1O[C]1Cl + [H] (hydrogen atom)      101.8
C-Cl  OC1[CH]O1 + [Cl] (chlorine atom)      88.6